Acidities, calculated (gas phase, 298.15 K, machine-learned potential, ±2 kJ/mol):

CC#Cc1cccc(S(C)(=O)=O)c1

ion formed: atom | deprotonation enthalpy (kJ/mol)
[CH2-]S(=O)(=O)c1cccc(C#CC)c1: C | 1516

CCc1cccc2cc(C(C)(C)C)[nH]c12

CCc1cccc2cc(C(C)(C)C)[n-]c12: N | 1449